Geometry, computed (isolated molecules, Å, at the energy minimum)

38
C15H17F3O2S
H -3.5471 0.6191 -0.8505
H 0.6054 1.1966 -1.7649
S -1.4380 -0.9658 -1.8926
H 2.7261 -0.7278 -4.0140
H 3.1260 2.6520 1.3931
H 0.5342 0.4268 -3.3380
F -3.8900 -2.6444 1.3267
C -1.1582 0.2189 0.5668
C -3.4924 -0.3367 -0.3364
H 4.4669 1.3920 1.5653
O -1.9314 -2.0837 0.4160
H 0.7310 -1.8116 -2.2594
C -0.8792 2.1852 1.9317
C 0.3770 -0.9469 -1.7003
C 3.4141 1.6121 1.4679
H 1.8614 -1.1639 -0.1842
H 2.7969 1.2662 -2.8727
F -2.0464 -3.4465 2.0803
C 0.2252 -0.0173 0.6088
H -1.3078 3.0303 2.4512
H 1.1162 2.5835 2.5980
H -2.7636 1.5078 1.1858
C 0.9444 0.3242 -2.3296
O 2.9871 -0.7914 -3.0934
H 2.9020 0.3036 -1.4094
H 0.4050 -2.0986 0.1106
C 0.4815 1.9401 2.0048
C -1.7005 1.3233 1.2151
H -4.0223 -1.0852 -0.9215
C -2.5965 -2.3668 1.5427
H -3.9771 -0.2492 0.6328
F -2.5656 -1.3873 2.4514
C 1.0521 0.8498 1.3393
C -2.0359 -0.7474 -0.1976
C 2.5080 0.6311 1.4306
C 2.4629 0.3366 -2.4045
C 0.7758 -1.1344 -0.2334
H 2.8531 -0.3941 1.4836

Structure: C=Cc1cccc2c1C[C@H](CCO)S[C@@]2(C)OC(F)(F)F

22
C10H11N
C -2.3569 1.0658 0.3872
H 2.0469 -0.4088 -0.5962
C 0.1291 -0.1075 0.0251
H 0.2065 -1.7062 2.4727
H -0.4602 1.0376 -3.1537
H 2.3484 0.2954 1.6729
C 1.8255 -0.6485 1.4879
C -0.5370 0.3880 -1.0999
C 0.5112 -0.6755 2.2767
H -3.3212 1.5361 0.5137
H -2.1162 0.5970 2.4807
C -1.7850 0.9916 -0.8735
C -0.4387 -0.0309 1.3011
H 0.5843 -0.1539 3.2282
C -0.0105 0.3313 -2.4639
C -1.6806 0.5408 1.4920
N 1.3794 -0.7342 0.0875
H 1.2117 -0.4628 -3.9775
H 1.3660 -1.2808 -2.3301
H 2.4896 -1.4740 1.7306
H -2.3122 1.4072 -1.7228
C 0.9199 -0.5079 -2.9387

Structure: C=Cc1cccc2c1NCC2

25
C13H12
H 3.4489 -1.7528 -0.6087
C 0.1991 0.3158 -0.0809
C 2.5390 -1.1888 -0.4593
H -0.8137 -2.6789 1.2300
C -2.0518 -0.9507 1.1004
H -1.1102 2.0361 -0.2332
H 0.7941 3.0221 -0.4301
H -3.5666 -1.0422 2.6185
C 0.2579 -1.0419 0.3275
C 2.4892 0.1635 -0.8496
C 1.9380 2.8228 -2.1609
C -1.0246 1.0119 0.0996
C 1.4489 -1.7795 0.1246
C -0.8817 -1.6427 0.9207
C -2.1078 0.3988 0.6714
C 1.3305 2.3366 -1.0752
H -4.1053 -1.5705 1.0317
H -3.0311 0.9507 0.7949
H 3.3701 0.6302 -1.2688
C 1.3492 0.9200 -0.6753
H 1.4825 -2.8146 0.4381
H 1.9166 3.8795 -2.3826
C -3.2620 -1.5839 1.7227
H -3.0655 -2.6173 2.0003
H 2.4562 2.1758 -2.8559

Structure: C=Cc1cccc2cc(C)ccc12

21
C11H9N
C -1.0058 -1.5678 1.1516
C 0.0379 -0.0404 -0.4570
H -0.5364 -1.2188 3.1991
C -1.4056 -1.8077 -1.2806
H -1.6478 -2.4166 1.3459
H -2.0500 -2.6581 -1.0999
C 1.4966 1.8309 0.3414
C -0.3156 -0.2385 -2.7147
C -0.3909 -0.8984 2.1772
H 1.9342 1.8681 -0.6459
N 0.2672 0.4005 -1.7266
C -0.7984 -1.1532 -0.1845
H 1.2340 2.8672 2.1711
C 1.7038 2.8360 1.1973
H 2.3391 3.6667 0.9283
C 0.6558 0.6602 0.6248
H 0.9351 0.7039 2.7329
C 0.4410 0.2066 1.9096
H -0.1119 0.1348 -3.7111
H -1.6141 -1.8234 -3.4112
C -1.1682 -1.3521 -2.5478

Structure: C=Cc1cccc2cccnc12

34
C14H15NO3S
H -2.7104 -2.3482 0.2820
C -1.9006 3.0373 3.3115
H -4.0766 -1.3657 2.1075
C 0.6876 -0.9215 -0.9592
C -0.7380 0.3147 1.1005
C -2.7088 0.2549 2.4846
H 0.8777 1.7762 1.1042
C -1.0782 2.0889 2.8551
S 2.7365 1.0284 -0.7685
C 0.9169 -3.0553 -2.3032
O -0.3884 -3.0904 -2.8424
H -0.9407 -2.6880 -2.1622
H 3.4013 2.1897 -2.6489
H 1.5656 -3.5417 -3.0290
O 3.7407 0.0126 -0.8759
N -0.4600 -1.4351 -0.5731
C -1.5267 0.8792 2.1476
H 2.4842 -1.6538 -1.8389
C -2.3982 -1.4545 0.8026
H 1.6628 2.4397 -2.3153
C 0.4797 0.8757 0.6598
H -0.0128 2.2049 3.0117
H 2.2303 0.9133 -3.0740
C 1.4189 -1.6398 -2.0652
C 1.1872 0.2710 -0.3458
H -2.9690 2.9867 3.1518
C -3.1461 -0.9028 1.8108
H 0.9697 -3.6232 -1.3699
C -1.1759 -0.8530 0.4321
C 2.4645 1.7094 -2.3741
H -1.5154 3.8935 3.8447
O 2.9266 2.1259 0.1340
H 1.2939 -1.0771 -2.9955
H -3.2983 0.6483 3.3008

Structure: C=Cc1cccc2nc(CCO)c(S(C)(=O)=O)cc12

33
C15H12N4O2
C -1.5274 -0.8992 1.4790
H 0.4604 -3.5395 2.5315
C 1.0106 0.1658 -0.1680
H -4.5452 -0.1848 2.8933
C -1.4901 0.1335 0.4964
C -0.2205 -2.7042 2.6008
N -2.8305 1.7816 -0.7647
H -0.6118 -2.4618 3.5794
C -0.3795 0.4348 -0.3769
C -1.8873 1.8669 -1.6462
O 1.3810 -0.2533 1.0341
H 2.8525 -0.8773 2.2424
C -0.5426 -1.9948 1.5162
C -2.6284 -0.9738 2.3205
C 1.5227 0.9900 -2.2197
O 4.4188 0.9906 -4.3336
C -0.6110 1.2280 -1.5049
H -2.6742 -1.7808 3.0379
C 2.5002 1.1720 -3.2981
C 2.7773 -0.5014 1.2283
N 1.9238 0.3905 -1.0775
H -2.0421 2.4959 -2.5147
C -2.6560 0.9198 0.3028
H 2.1735 1.7056 -4.1839
H 3.1363 -1.2352 0.5116
H -4.5933 1.4598 1.0101
H 5.2735 0.6001 -4.1374
C -3.7097 -0.0933 2.2145
C -3.7406 0.8219 1.1896
H -0.0938 -2.2628 0.5675
N 0.3254 1.4848 -2.4518
H 3.3454 0.4171 1.1089
N 3.6826 0.7037 -3.1875

Structure: C=Cc1cccc2ncc3nc(/C=N/O)nc(OC)c3c12